Calculated reaction thermochemistry (gas phase, 298.15 K, from a machine-learned potential, ±0.6 kcal/mol)

reaction: type; ΔH (kcal/mol); ΔG (kcal/mol); log10 K
- O=Cc1cscc1O + methylamine (CN) -> CN=Cc1cscc1O + water (O): imine formation with methylamine; -7.1; -5.8; 4.3
- O=Cc1cscc1O + hydrogen cyanide (C#N) -> N#CC(O)c1cscc1O: addition of hydrogen cyanide to the carbonyl group; -5.8; 4.8; -3.5
- O=Cc1cscc1O + chlorine (ClCl) -> O=Cc1csc(Cl)c1O + hydrogen chloride (Cl): chlorination of the aromatic ring; -24.0; -23.7; 17.4
- O=Cc1cscc1O + nitric acid (O[N+](=O)[O-]) -> O=Cc1c(O)csc1[N+](=O)[O-] + water (O): nitration of the aromatic ring with nitric acid; -22.9; -21.6; 15.9